**Calculated isomers (isolated molecules, 298.15 K, machine-learned potential, ±1.3 kJ/mol)**

**C7H10O3**

isomer                    relative enthalpy (kJ/mol)
C=C[C@@H](O/C=C/C)C(=O)O  0.4
C=C[C@@H](O/C=C\C)C(=O)O  0.0

**C18H27NO2S**

isomer                                              relative enthalpy (kJ/mol)
C=C[C@@H](c1ccccc1)[C@@]1(OC)C[C@](SC)(C(C)C)OCN1   17.4
C=C[C@@H](c1ccccc1)[C@@]1(OC)C[C@@](SC)(C(C)C)OCN1  3.1
C=C[C@@H](c1ccccc1)[C@]1(OC)C[C@](SC)(C(C)C)OCN1    0.0

**C19H33NS**

isomer                                       relative enthalpy (kJ/mol)
CC(C)c1nscc1C[C@@H]1CCCCC[C@@H](C(C)(C)C)C1  3.7
CC(C)c1nscc1C[C@@H]1CCCCC[C@H](C(C)(C)C)C1   0.0

**C10H17NO2S2**

isomer                                 relative enthalpy (kJ/mol)
C#C[C@@]1(S(C)(=O)=O)C[C@@H](CN)CCCS1  8.6
C#C[C@@]1(S(C)(=O)=O)C[C@H](CN)CCCS1   0.0

**C13H24ClF2N5O2**

isomer                                                                    relative enthalpy (kJ/mol)
CN(C)[C@@H](N)[C@@]1(Cl)C[C@H]2C[C@@](C(F)F)([N+](=O)[O-])CC[C@]2(CN)N1   29.6
CN(C)[C@@H](N)[C@]1(Cl)C[C@@H]2C[C@@](C(F)F)([N+](=O)[O-])CC[C@@]2(CN)N1  14.2
CN(C)[C@@H](N)[C@@]1(Cl)C[C@@H]2C[C@@](C(F)F)([N+](=O)[O-])CC[C@]2(CN)N1  0.1
CN(C)[C@@H](N)[C@@]1(Cl)C[C@H]2C[C@@](C(F)F)([N+](=O)[O-])CC[C@@]2(CN)N1  0.0

**C12H21BN4O3**

isomer                                       relative enthalpy (kJ/mol)
OB(O)c1nnnn1CCC[C@@H]1CCC[C@H]2CCO[C@@H]12   9.2
OB(O)c1nnnn1CCC[C@@H]1CCC[C@H]2CCO[C@H]12    6.4
OB(O)c1nnnn1CCC[C@@H]1CCC[C@@H]2CCO[C@H]12   6.3
OB(O)c1nnnn1CCC[C@@H]1CCC[C@@H]2CCO[C@@H]12  0.0